Conformers of CC[C@H]1CC[C@H](C=O)[C@@H](N(C)C)C1 (computed, gas phase, atoms numbered as in the SMILES, hydrogens last, machine-learned potential, ±0.004 eV):

conformer,shape,relative energy (eV)
1,C1-C2-C3-C4 173°; C5-C6-C7-O8 101°; C6-C9-N10-C11 -161°; C2 on C3 equatorial; C7 on C6 equatorial; N10 on C9 equatorial,0.000
2,C1-C2-C3-C4 63°; C5-C6-C7-O8 102°; C6-C9-N10-C11 70°; C2 on C3 equatorial; C7 on C6 equatorial; N10 on C9 equatorial,0.000
3,C1-C2-C3-C4 -64°; C5-C6-C7-O8 101°; C6-C9-N10-C11 -162°; C2 on C3 equatorial; C7 on C6 equatorial; N10 on C9 equatorial,0.035
4,C1-C2-C3-C4 174°; C5-C6-C7-O8 -20°; C6-C9-N10-C11 -161°; C2 on C3 equatorial; C7 on C6 equatorial; N10 on C9 equatorial,0.048
5,C1-C2-C3-C4 64°; C5-C6-C7-O8 -20°; C6-C9-N10-C11 -160°; C2 on C3 equatorial; C7 on C6 equatorial; N10 on C9 equatorial,0.049